# Molecules in contact (computed, gas phase, best geometry found, against the relaxed molecules far apart, machine-learned potential, ±0.004 eV)

pair                                            interaction energy (eV)  closest contact
SC1=CC1 with Cl (hydrogen chloride)             -0.146                   S···H 2.51 Å
Fc1cncs1 with Fc1ccccc1 (fluorobenzene)         -0.175                   H···F 3.06 Å
C=CCCCBr with C1CO1 (ethylene oxide)            -0.185                   H···H 2.60 Å
OC[C@@H]1C[N@@]1Cl with COC=O (methyl formate)  -0.306                   H···O 1.89 Å